Effects of one substituent (calculated, isolated molecules, 298.15 K, ±2 kJ/mol)

**Bond dissociation enthalpy**

substituent: molecule; product; bond dissociation enthalpy (kJ/mol)
- methyl: CC(N)C(=O)NCC(F)(F)F; CC(N)C(=O)N[CH]C(F)(F)F + [H]; 394.2
- amino: NC(N)C(=O)NCC(F)(F)F; NC(N)C(=O)N[CH]C(F)(F)F + [H]; 394.9
- 4-fluorophenyl: NC(C(=O)NCC(F)(F)F)c1ccc(F)cc1; NC(C(=O)N[CH]C(F)(F)F)c1ccc(F)cc1 + [H]; 394.9
- ethynyl: C#CC(N)C(=O)NCC(F)(F)F; C#CC(N)C(=O)N[CH]C(F)(F)F + [H]; 395.4
- acetamido: CC(=O)NC(N)C(=O)NCC(F)(F)F; CC(=O)NC(N)C(=O)N[CH]C(F)(F)F + [H]; 396.5
- trifluoromethyl: NC(C(=O)NCC(F)(F)F)C(F)(F)F; NC(C(=O)N[CH]C(F)(F)F)C(F)(F)F + [H]; 396.6
- fluoro: NC(F)C(=O)NCC(F)(F)F; NC(F)C(=O)N[CH]C(F)(F)F + [H]; 397.5
- isopropyl: CC(C)C(N)C(=O)NCC(F)(F)F; CC(C)C(N)C(=O)N[CH]C(F)(F)F + [H]; 399.6
- methoxy: COC(N)C(=O)NCC(F)(F)F; COC(N)C(=O)N[CH]C(F)(F)F + [H]; 399.8
- acetoxy: CC(=O)OC(N)C(=O)NCC(F)(F)F; CC(=O)OC(N)C(=O)N[CH]C(F)(F)F + [H]; 401.4
- methoxycarbonyl: COC(=O)C(N)C(=O)NCC(F)(F)F; COC(=O)C(N)C(=O)N[CH]C(F)(F)F + [H]; 402.0
- hydroxymethyl: NC(CO)C(=O)NCC(F)(F)F; NC(CO)C(=O)N[CH]C(F)(F)F + [H]; 409.4

- H: SN1CCNCC1; SN1[CH]CNCC1 + [H]; 387.7
- bromo: SN1CCN(Br)CC1; SN1[CH]CN(Br)CC1 + [H]; 391.5
- acetyl: CC(=O)N1CCN(S)CC1; CC(=O)N1C[CH]N(S)CC1 + [H]; 395.1
- hydroxy: ON1CCN(S)CC1; ON1C[CH]N(S)CC1 + [H]; 396.0
- ethyl: CCN1CCN(S)CC1; CCN1C[CH]N(S)CC1 + [H]; 396.8
- hydroxymethyl: OCN1CCN(S)CC1; OCN1C[CH]N(S)CC1 + [H]; 396.9
- aminomethyl: NCN1CCN(S)CC1; NCN1C[CH]N(S)CC1 + [H]; 396.9
- nitro: O=[N+]([O-])N1CCN(S)CC1; O=[N+]([O-])N1C[CH]N(S)CC1 + [H]; 397.2
- trifluoromethyl: FC(F)(F)N1CCN(S)CC1; FC(F)(F)N1C[CH]N(S)CC1 + [H]; 398.0
- carboxy: O=C(O)N1CCN(S)CC1; O=C(O)N1C[CH]N(S)CC1 + [H]; 398.0
- methylsulfonyl: CS(=O)(=O)N1CCN(S)CC1; CS(=O)(=O)N1C[CH]N(S)CC1 + [H]; 403.0
- carbamoyl: NC(=O)N1CCN(S)CC1; NC(=O)N1C[CH]N(S)CC1 + [H]; 405.4

**Exchange of bromine for chlorine with Cl**

substituent: molecule; product; reaction enthalpy (kJ/mol)
- fluoro: CCC(F)Br; CCC(F)Cl + Br; 2.6
- trifluoromethoxy: CCC(Br)OC(F)(F)F; CCC(Cl)OC(F)(F)F + Br; 4.1
- phenoxy: CCC(Br)Oc1ccccc1; CCC(Cl)Oc1ccccc1 + Br; 6.1
- nitro: CCC(Br)[N+](=O)[O-]; CCC(Cl)[N+](=O)[O-] + Br; 6.7
- difluoromethyl: CCC(Br)C(F)F; CCC(Cl)C(F)F + Br; 7.9
- acetamido: CCC(Br)NC(C)=O; CCC(Cl)NC(C)=O + Br; 8.1
- fluoromethyl: CCC(Br)CF; CCC(Cl)CF + Br; 8.6
- cyclopropyl: CCC(Br)C1CC1; CCC(Cl)C1CC1 + Br; 8.9
- H: CCCBr; CCCCl + Br; 9.0
- 4-(trifluoromethyl)phenyl: CCC(Br)c1ccc(C(F)(F)F)cc1; CCC(Cl)c1ccc(C(F)(F)F)cc1 + Br; 9.3
- formyl: CCC(Br)C=O; CCC(Cl)C=O + Br; 10.2
- dimethylphosphino: CCC(Br)P(C)C; CCC(Cl)P(C)C + Br; 10.5